Geometry and vibrations, computed (gas phase, Å, at the energy minimum):

**CCNC(=O)c1cccc(-c2ccccc2)c1, C15H15NO**

32
CCNC(=O)c1cccc(-c2ccccc2)c1
C -0.81 -3.08 1.97
C 0.65 1.14 0.05
H 0.96 3.82 -2.96
C 0.70 -0.49 2.30
C -1.17 -4.42 1.86
H 0.59 5.17 -1.89
H 0.74 -1.13 3.17
C -1.15 4.17 -2.71
H -1.84 4.51 -1.94
H -1.10 -2.52 2.84
C 1.05 1.66 1.28
N 0.46 3.30 -1.04
C 0.30 -0.20 -0.05
H -1.24 4.82 -3.57
C 0.31 -1.03 1.07
H -1.74 -4.89 2.65
H 0.18 3.63 -0.14
C 0.26 -3.20 -0.18
C -0.82 -5.15 0.73
C 0.28 4.17 -2.19
H -0.01 -0.58 -1.02
H -1.11 -6.19 0.64
H 0.18 -5.09 -1.17
H 1.40 1.24 3.35
O 0.67 1.44 -2.31
C -0.08 -2.46 0.95
H 1.38 2.69 1.36
C 1.07 0.84 2.40
H 0.84 -2.73 -0.96
C -0.10 -4.53 -0.29
H -1.43 3.16 -3.00
C 0.60 1.95 -1.21

Harmonic vibrations (cm^-1): 31, 43, 65, 68, 89, 106, 151, 186, 225, 249, 279, 319, 336, 392, 411, 422, 440, 476, 479, 535, 592, 622, 628, 674, 708, 710, 740, 757, 782, 797, 824, 860, 893, 918, 927, 940, 949, 990, 997, 1006, 1013, 1019, 1040, 1061, 1080, 1102, 1116, 1117, 1172, 1173, 1179, 1190, 1203, 1275, 1294, 1318, 1328, 1343, 1346, 1360, 1396, 1417, 1448, 1484, 1487, 1500, 1512, 1514, 1540, 1557, 1621, 1633, 1651, 1657, 1732, 3042, 3069, 3112, 3128, 3140, 3178, 3180, 3182, 3188, 3191, 3199, 3203, 3204, 3209, 3650
Zero-point energy: 166.4 kcal/mol
Entropy at 298.15 K (vibrations below 60 cm^-1 counted as 60): 517.9 J/(mol K)
Rotational constants (GHz): 1.058, 0.212, 0.188

**CCCOC(=O)CN=[N+]=[N-], C5H9N3O2**

19
CCCOC(=O)CN=[N+]=[N-]
H 1.01 2.78 -0.48
H -1.63 -2.76 1.16
C -2.17 -1.87 1.47
C 1.52 1.96 -0.99
C 0.90 0.65 -0.56
H -0.42 -0.63 1.66
O 1.52 -0.32 -0.21
H -2.36 -1.95 2.54
N 3.65 1.22 -1.21
H 1.34 2.08 -2.06
C -1.15 -0.50 -0.34
H -0.58 -1.35 -0.71
H -1.92 0.28 1.49
N 4.42 0.52 -1.65
O -0.43 0.71 -0.68
H -3.14 -1.87 0.96
C -1.38 -0.61 1.15
N 2.93 2.07 -0.66
H -2.09 -0.42 -0.88

Harmonic vibrations (cm^-1): 36, 52, 76, 93, 104, 205, 234, 243, 283, 333, 364, 510, 565, 590, 661, 739, 768, 880, 906, 934, 960, 1024, 1035, 1068, 1149, 1206, 1234, 1253, 1300, 1324, 1344, 1346, 1390, 1421, 1434, 1477, 1499, 1504, 1511, 1519, 1806, 2189, 3038, 3040, 3053, 3077, 3094, 3115, 3128, 3140, 3147
Zero-point energy: 94.9 kcal/mol
Entropy at 298.15 K (vibrations below 60 cm^-1 counted as 60): 434.7 J/(mol K)
Rotational constants (GHz): 3.826, 0.564, 0.525